Computed effects of one substituent (gas phase, 298.15 K, ±3 kJ/mol):

Bond dissociation enthalpy:

| substituent | molecule | product | bond dissociation enthalpy (kJ/mol) |
| --- | --- | --- | --- |
| 2-furyl | N#CCC(C#N)c1ccco1 | N#CC[C](C#N)c1ccco1 + [H] | 327.8 |
| isopropenyl | C=C(C)C(C#N)CC#N | C=C(C)[C](C#N)CC#N + [H] | 340.7 |
| amino | N#CCC(N)C#N | N#CC[C](N)C#N + [H] | 346.8 |
| 4-(trifluoromethyl)phenyl | N#CCC(C#N)c1ccc(C(F)(F)F)cc1 | N#CC[C](C#N)c1ccc(C(F)(F)F)cc1 + [H] | 348.3 |
| hydroxy | N#CCC(O)C#N | N#CC[C](O)C#N + [H] | 365.4 |
| methyl | CC(C#N)CC#N | C[C](C#N)CC#N + [H] | 382.7 |
| trifluoromethoxy | N#CCC(C#N)OC(F)(F)F | N#CC[C](C#N)OC(F)(F)F + [H] | 385.7 |
| H | N#CCCC#N | N#C[CH]CC#N + [H] | 395.6 |

Deprotonation enthalpy:

| substituent | molecule | product | deprotonation enthalpy (kJ/mol) |
| --- | --- | --- | --- |
| cyano | N#CCNC(=O)c1cccc(C#N)c1 | N#CC[N-]C(=O)c1cccc(C#N)c1 | 1373.8 |
| nitro | N#Cc1cccc(C(=O)NC[N+](=O)[O-])c1 | N#Cc1cccc(C(=O)[N-]C[N+](=O)[O-])c1 | 1378.9 |
| methylthio | CSCNC(=O)c1cccc(C#N)c1 | CSC[N-]C(=O)c1cccc(C#N)c1 | 1414.5 |
| acetoxy | CC(=O)OCNC(=O)c1cccc(C#N)c1 | CC(=O)OC[N-]C(=O)c1cccc(C#N)c1 | 1419.1 |
| vinyl | C=CCNC(=O)c1cccc(C#N)c1 | C=CC[N-]C(=O)c1cccc(C#N)c1 | 1429.3 |
| aminomethyl | N#Cc1cccc(C(=O)NCCN)c1 | N#Cc1cccc(C(=O)[N-]CCN)c1 | 1435.0 |
| methyl | CCNC(=O)c1cccc(C#N)c1 | CC[N-]C(=O)c1cccc(C#N)c1 | 1439.6 |
| H | CNC(=O)c1cccc(C#N)c1 | C[N-]C(=O)c1cccc(C#N)c1 | 1440.5 |

Proton affinity:

| substituent | molecule | product | proton affinity (kJ/mol) |
| --- | --- | --- | --- |
| nitro | O=CCOC(=O)C(O)[N+](=O)[O-] | O=CCOC(=O)C([OH2+])[N+](=O)[O-] | 763.7 |
| methylsulfonyl | CS(=O)(=O)C(O)C(=O)OCC=O | CS(=O)(=O)C([OH2+])C(=O)OCC=O | 783.1 |
| ethynyl | C#CC(O)C(=O)OCC=O | C#CC([OH2+])C(=O)OCC=O | 806.3 |
| methylthio | CSC(O)C(=O)OCC=O | CSC([OH2+])C(=O)OCC=O | 809.0 |
| hydroxy | O=CCOC(=O)C(O)O | O=CCOC(=O)C(O)[OH2+] | 817.5 |
| vinyl | C=CC(O)C(=O)OCC=O | C=CC([OH2+])C(=O)OCC=O | 820.3 |
| methoxycarbonyl | COC(=O)C(O)C(=O)OCC=O | COC(=O)C([OH2+])C(=O)OCC=O | 832.6 |
| benzyl | O=CCOC(=O)C(O)Cc1ccccc1 | O=CCOC(=O)C([OH2+])Cc1ccccc1 | 841.5 |